## Computed electron affinities of radicals (gas phase, 298.15 K, ±0.5 kcal/mol)

radical	anion	electron affinity (kcal/mol)
O=C1OCC[C]1C(F)(F)F	O=C1OCC[C-]1C(F)(F)F	61.9
CC(C)C([CH]C#N)CCF	CC(C)C([CH-]C#N)CCF	38.5
O=C1NC(=O)C(O)[C]1CO	O=C1NC(=O)C(O)[C-]1CO	60.9
[O]CC1C(=O)NC(=O)C1O	O=C1NC(=O)C(C[O-])C1O	73.0
O=C1NC(=O)C(CO)[C]1O	O=C1NC(=O)C(CO)[C-]1O	44.4
[O]C1C(=O)NC(=O)C1CO	O=C1NC(=O)C(CO)C1[O-]	78.9
[CH2]S(=O)(=O)c1ccc(N=[N+]=[N-])cc1	[CH2-]S(=O)(=O)c1ccc(N=[N+]=[N-])cc1	58.2
C=CC[N]c1cccc(NC(C)=O)c1	C=CC[N-]c1cccc(NC(C)=O)c1	47.4
C=CCNc1cccc([N]C(C)=O)c1	C=CCNc1cccc([N-]C(C)=O)c1	59.9
[CH2]C(=O)Nc1cccc(NCC=C)c1	C=CCNc1cccc(NC([CH2-])=O)c1	44.1
C=CC[N]C(=O)c1cccc(CO)c1	C=CC[N-]C(=O)c1cccc(CO)c1	72.2
C=CCNC(=O)c1cccc(C[O])c1	C=CCNC(=O)c1cccc(C[O-])c1	57.0